Distorted molecules: calculated positions (pm) and forces (nN, ±0.014); atoms in the order of the SMILES, hydrogens last

## C#C/C=C\O[Si](C)(C)C

Energy above the relaxed shape: 58 zJ

C1: at (197.2, 379.5, -62.9); force (0.024, -0.004, 0.022)
C2: at (105.5, 314.5, -107.3); force (0.430, 0.804, -0.090)
C3: at (-3.0, 240.2, -160.8); force (2.218, 4.435, -0.702)
C4: at (-29.0, 123.2, -113.1); force (-7.614, -6.526, -2.936)
O5: at (28.8, 54.3, -19.4); force (2.210, -0.374, 2.213)
Si6: at (-15.3, -93.1, 45.0); force (-0.139, -0.099, -0.024)
C7: at (117.9, -131.0, 167.6); force (-0.027, 0.020, -0.046)
C8: at (-181.8, -76.0, 125.8); force (-0.012, 0.065, -0.043)
C9: at (-22.3, -219.2, -91.5); force (0.041, 0.045, -0.007)
H10: at (277.9, 435.8, -23.2); force (-0.018, -0.024, -0.005)
H11: at (-61.1, 283.7, -240.8); force (-0.091, -0.336, 0.135)
H12: at (-121.4, 66.2, -162.6); force (2.894, 1.958, 1.454)
H13: at (99.8, -226.7, 216.8); force (-0.013, 0.010, -0.010)
H14: at (122.7, -53.8, 244.3); force (0.005, 0.011, 0.019)
H15: at (215.0, -135.9, 118.6); force (0.032, -0.007, -0.004)
H16: at (-257.6, -43.7, 54.2); force (0.027, -0.009, 0.004)
H17: at (-214.7, -171.2, 167.7); force (0.033, 0.007, 0.002)
H18: at (-178.9, -2.7, 206.5); force (0.001, -0.007, 0.003)
H19: at (-48.1, -317.5, -51.6); force (0.014, 0.025, 0.014)
H20: at (-97.3, -193.7, -166.5); force (-0.002, 0.016, -0.001)
H21: at (74.1, -227.5, -141.8); force (-0.011, -0.012, -0.002)

## N#C[C@@H]1NC(=O)[C@H]1CCl

Energy above the relaxed shape: 141 zJ

N1: at (-161.6, -202.1, -218.0); force (1.404, 4.198, 4.975)
C2: at (-133.0, -121.4, -134.0); force (-1.276, -4.477, -6.590)
C3: at (-89.6, -12.8, -49.1); force (-1.885, -3.693, 3.874)
N4: at (-60.1, 112.7, -107.0); force (1.358, -1.828, 0.953)
C5: at (63.6, 114.9, -50.1); force (6.984, 8.083, -2.020)
O6: at (153.3, 202.5, -50.9); force (-4.154, -3.594, 0.348)
C7: at (62.9, -21.3, 1.6); force (-3.225, -3.675, 1.145)
C8: at (81.3, -39.1, 155.4); force (5.240, 2.503, -3.328)
Cl9: at (-16.5, 74.4, 247.4); force (0.073, -0.383, 0.136)
H10: at (-161.5, -16.1, 38.2); force (1.234, 0.936, -1.137)
H11: at (-124.5, 178.5, -138.5); force (-1.131, 2.262, -0.840)
H12: at (116.5, -98.7, -59.4); force (-0.234, 1.492, 1.174)
H13: at (195.1, -15.4, 167.6); force (-3.306, -0.232, 0.449)
H14: at (70.8, -140.1, 183.4); force (-1.083, -1.590, 0.863)

## NC(=O)N1C[C@@H]1c1ccc(C(F)(F)F)cc1

Energy above the relaxed shape: 63 zJ

N1: at (81.9, 353.2, -151.7); force (0.212, -2.420, -0.264)
C2: at (81.3, 356.0, -16.8); force (0.656, -1.434, 1.224)
O3: at (72.3, 455.1, 50.6); force (-0.274, 0.815, 0.335)
N4: at (98.5, 222.7, 42.1); force (-1.136, 1.436, -1.961)
C5: at (44.2, 208.4, 174.5); force (0.547, -0.318, 0.472)
C6: at (-31.9, 151.2, 60.3); force (3.488, -0.123, 1.162)
C7: at (-34.9, 10.7, 28.6); force (2.205, -4.053, -0.785)
C8: at (86.7, -64.4, 14.4); force (-2.752, 0.381, 0.822)
C9: at (83.9, -201.2, -7.1); force (-1.136, -0.927, -0.541)
C10: at (-38.8, -269.2, -23.0); force (-1.360, 3.501, -0.310)
C11: at (-39.0, -413.3, -58.1); force (-1.958, -1.005, -0.067)
F12: at (46.3, -480.2, 17.2); force (1.068, -0.616, 0.159)
F13: at (-9.9, -439.5, -187.4); force (0.028, 0.461, 0.909)
F14: at (-161.0, -469.3, -34.9); force (0.729, 0.533, -0.431)
C15: at (-161.0, -193.2, -15.7); force (3.335, -2.262, 0.059)
C16: at (-155.4, -58.0, 11.9); force (1.970, -0.563, -0.285)
H17: at (112.2, 266.7, -195.1); force (-0.272, 0.755, 0.153)
H18: at (88.6, 437.3, -203.5); force (0.055, 0.943, -0.226)
H19: at (6.7, 298.5, 220.9); force (-0.045, -0.047, 0.151)
H20: at (102.9, 139.9, 234.4); force (-0.297, 0.152, 0.288)
H21: at (-116.8, 202.1, 35.3); force (-3.231, 2.388, -1.107)
H22: at (179.3, -14.6, 28.3); force (1.053, 0.644, -0.038)
H23: at (175.3, -258.7, -15.9); force (0.005, 0.287, 0.105)
H24: at (-253.8, -245.2, -27.8); force (-0.524, -0.019, -0.118)
H25: at (-245.0, -5.5, 16.4); force (-2.365, 1.487, 0.296)